## Computed enthalpies of isomers (isolated molecules, 298.15 K)

### C16H23ClN2O2 (±0.3 kcal/mol)

| isomer | enthalpy above the lowest of these (kcal/mol) |
| --- | --- |
| CC(C)[C@H]1CO[C@H]2CCO[C@]2(NCc2ccc(Cl)cn2)C1 | 9.5 |
| CC(C)[C@H]1CO[C@@H]2CCO[C@@]2(NCc2ccc(Cl)cn2)C1 | 3.7 |
| CC(C)[C@H]1CO[C@H]2CCO[C@@]2(NCc2ccc(Cl)cn2)C1 | 2.5 |
| CC(C)[C@H]1CO[C@@H]2CCO[C@]2(NCc2ccc(Cl)cn2)C1 | 0.0 |

### C17H20F2N2O2S (±0.3 kcal/mol)

| isomer | enthalpy above the lowest of these (kcal/mol) |
| --- | --- |
| NC(=O)c1cccc(C(F)F)c1/C=N\[C@H]1CCS[C@H]2OCCC[C@@H]12 | 5.2 |
| NC(=O)c1cccc(C(F)F)c1/C=N\[C@H]1CCS[C@H]2OCCC[C@H]12 | 3.6 |
| NC(=O)c1cccc(C(F)F)c1/C=N/[C@H]1CCS[C@H]2OCCC[C@@H]12 | 0.9 |
| NC(=O)c1cccc(C(F)F)c1/C=N/[C@H]1CCS[C@H]2OCCC[C@H]12 | 0.0 |

### C9H17NO (±0.2 kcal/mol)

| isomer | enthalpy above the lowest of these (kcal/mol) |
| --- | --- |
| CN(C)[C@H]1CCCC[C@H]1C=O | 1.0 |
| CN(C)[C@H]1CCCC[C@@H]1C=O | 0.0 |

### C8H12N2O4S2 (±0.7 kcal/mol)

| isomer | enthalpy above the lowest of these (kcal/mol) |
| --- | --- |
| O=S(=O)(c1nsc(CO)n1)[C@H]1CCCCO1 | 19.4 |
| CNCc1sc(S(N)(=O)=O)cc1C(=O)OC | 0.1 |
| CC(=O)NCCOc1ccc(S(N)(=O)=O)s1 | 0.0 |